# Enthalpies of isomers of C7H10N2O3S, calculated (isolated molecules, 298.15 K, ±2 kJ/mol)

isomer: enthalpy above the lowest of these (kJ/mol)
CS(=O)(=O)N1CC[C@H](C#N)CC1=O: 0
CCOc1ncccc1S(N)(=O)=O: 11
CCOc1cnccc1S(N)(=O)=O: 51
CS(=O)(=O)[C@H]1N[C@H](C=O)C[C@@H]1C#N: 77
COc1nnccc1CS(C)(=O)=O: 129
CS(=O)(=O)[C@H]1CCc2nonc2C1: 197